Interaction energies of CS/C=N/N and NC=O (formamide), N···H, computed (gas phase, molecules kept rigid in the shapes that they have in contact, zero with the same shapes far apart, machine-learned potential, ±0.004 eV):

| distance (Å) | interaction energy (eV) |
| --- | --- |
| 1.60 | -0.185 |
| 1.80 | -0.422 |
| 2.00 | -0.474 |
| 2.20 | -0.444 |
| 2.40 | -0.384 |
| 2.70 | -0.287 |
| 3.00 | -0.207 |
| 3.50 | -0.118 |
| 4.00 | -0.068 |
| 5.00 | -0.026 |
| 6.00 | -0.011 |
| 8.00 | -0.004 |